Calculated electron affinities of radicals (gas phase, 298.15 K, from a machine-learned potential, ±1.8 kJ/mol)

radical	anion	electron affinity (kJ/mol)
[O]B(O)C=C[SiH3]	[O-]B(O)C=C[SiH3]	321